## Electron affinities of radicals (calculated, gas phase, 298.15 K, ±0.6 kcal/mol)

radical                          anion                             electron affinity (kcal/mol)
[CH2]C(=O)NCOC(=O)c1cccc(C=O)c1  [CH2-]C(=O)NCOC(=O)c1cccc(C=O)c1  48.2
CC(=O)[N]COC(=O)c1cccc(C=O)c1    CC(=O)[N-]COC(=O)c1cccc(C=O)c1    76.4